Computed conformers (gas phase, atoms numbered as in the SMILES, hydrogens last, ±0.4 kJ/mol)

N[C@]1(F)CC[C@H]2CCCC[C@H]2[C@@H]1[C@@H](O)Cl

conformer: shape, ΔE (kJ/mol)
1: H16-N1-C2-F3 -43°; C11-C12-C13-O14 168°; C12-C13-O14-H34 54°; N1 on C2 equatorial; F3 on C2 axial; C7 on C6 equatorial; C10 on C11 axial; C13 on C12 axial; C5 on C6 axial; C12 on C11 equatorial; hydrogen bond O14-H···N1 1.90 Å, 0.0
2: H16-N1-C2-F3 -54°; C11-C12-C13-O14 -56°; C12-C13-O14-H34 -174°; N1 on C2 equatorial; F3 on C2 axial; C7 on C6 equatorial; C10 on C11 axial; C13 on C12 axial; C5 on C6 axial; C12 on C11 equatorial, 3.1
3: H16-N1-C2-F3 -65°; C11-C12-C13-O14 167°; C12-C13-O14-H34 39°, 16.0

N[C@]1(F)CC[C@H]2CCCC[C@@H]2[C@@H]1[C@H](O)Cl

1: H16-N1-C2-F3 -54°; C11-C12-C13-O14 -131°; C12-C13-O14-H34 -33°; N1 on C2 equatorial; F3 on C2 axial; C7 on C6 equatorial; C10 on C11 equatorial; C13 on C12 axial; C5 on C6 equatorial; C12 on C11 equatorial; hydrogen bond O14-H···N1 1.86 Å, 0.0
2: H16-N1-C2-F3 -54°; C11-C12-C13-O14 73°; C12-C13-O14-H34 175°; N1 on C2 equatorial; F3 on C2 axial; C7 on C6 equatorial; C10 on C11 equatorial; C13 on C12 axial; C5 on C6 equatorial; C12 on C11 equatorial, 17.3
3: H16-N1-C2-F3 -64°; C11-C12-C13-O14 -79°; C12-C13-O14-H34 177°; N1 on C2 equatorial; F3 on C2 axial; C7 on C6 equatorial; C10 on C11 equatorial; C13 on C12 axial; C5 on C6 equatorial; C12 on C11 equatorial, 19.8
4: H16-N1-C2-F3 -62°; C11-C12-C13-O14 -104°; C12-C13-O14-H34 -52°; hydrogen bond O14-H···N1 1.97 Å, 25.0
5: H16-N1-C2-F3 60°; C11-C12-C13-O14 -103°; C12-C13-O14-H34 -52°; hydrogen bond O14-H···N1 1.98 Å, 26.8

N[C@]1(F)CC[C@H]2CCCC[C@@H]2[C@@H]1[C@@H](O)Cl

1: H16-N1-C2-F3 -45°; C11-C12-C13-O14 171°; C12-C13-O14-H34 50°; N1 on C2 equatorial; F3 on C2 axial; C7 on C6 equatorial; C10 on C11 equatorial; C13 on C12 axial; C5 on C6 equatorial; C12 on C11 equatorial; hydrogen bond O14-H···N1 1.89 Å, 0.0
2: H16-N1-C2-F3 -55°; C11-C12-C13-O14 -40°; C12-C13-O14-H34 -174°; N1 on C2 equatorial; F3 on C2 axial; C7 on C6 equatorial; C10 on C11 equatorial; C13 on C12 axial; C5 on C6 equatorial; C12 on C11 equatorial, 12.8
3: H16-N1-C2-F3 -69°; C11-C12-C13-O14 158°; C12-C13-O14-H34 -179°; N1 on C2 equatorial; F3 on C2 axial; C7 on C6 equatorial; C10 on C11 equatorial; C13 on C12 axial; C5 on C6 equatorial; C12 on C11 equatorial, 21.6

C=Cc1cnccc1-c1ccccc1

1: C1-C2-C3-C4 -33°; C7-C8-C9-C10 -49°, 0.0
2: C1-C2-C3-C4 -149°; C7-C8-C9-C10 -121°, 7.3